Calculated positions (Å), relaxed molecules. Atoms in no particular order

H1: at (-0.130, 1.182, 1.835)
H2: at (-1.853, -0.254, 2.997)
H3: at (1.174, 0.670, -3.148)
C4: at (-0.502, -1.845, 2.955)
C5: at (0.804, 1.331, -1.072)
C6: at (1.626, 1.202, -2.325)
H7: at (-1.280, 1.526, -1.539)
C8: at (-0.305, 0.164, 1.479)
H9: at (0.949, 2.240, -0.503)
C10: at (1.976, 0.389, -1.111)
N11: at (-1.344, -1.041, -0.459)
C12: at (-1.198, 0.231, 0.252)
C13: at (-0.819, -0.604, -1.640)
C14: at (-0.948, -0.656, 2.554)
H15: at (-1.016, -2.411, 3.718)
H16: at (-2.163, 0.672, 0.513)
H17: at (0.396, -2.276, 2.534)
H18: at (2.270, 2.025, -2.592)
H19: at (-1.708, -1.936, -0.176)
H20: at (2.857, 0.663, -0.549)
O21: at (-0.613, -1.147, -2.695)
H22: at (1.772, -0.671, -1.157)
H23: at (0.659, -0.265, 1.204)
C24: at (-0.603, 0.812, -1.069)

Bonds of each atom but hydrogen, with their lengths:
C4: C14 1.332, H15 1.080, H17 1.081
C5: C6 1.504, H9 1.082, C10 1.504, C24 1.500
C6: H3 1.079, C5 1.504, C10 1.502, H18 1.079
C8: H1 1.093, C12 1.519, C14 1.497, H23 1.090
C10: C5 1.504, C6 1.502, H20 1.080, H22 1.080
N11: C12 1.465, C13 1.364, H19 1.007
C12: C8 1.519, N11 1.465, H16 1.093, C24 1.561
C13: N11 1.364, O21 1.204, C24 1.542
C14: H2 1.085, C4 1.332, C8 1.497
O21: C13 1.204
C24: C5 1.500, H7 1.090, C12 1.561, C13 1.542

Double bonds: C4=C14, C13=O21

SMILES: C=CC[C@@H]1NC(=O)[C@@H]1C1CC1

Atoms in the order of the SMILES: C4, C14, C8, C12, N11, C13, O21, C24, C5, C6, C10

---

H1: at (1.390, 4.242, -3.799)
N2: at (0.752, 2.390, -3.166)
C3: at (0.285, 1.010, -1.281)
C4: at (0.097, 2.199, -2.088)
H5: at (-1.693, -1.421, 3.667)
C6: at (-0.172, -2.476, 2.586)
H7: at (-0.363, 4.171, -3.485)
C8: at (0.495, 3.620, -3.882)
H9: at (1.224, -1.394, -0.313)
O10: at (0.196, 3.344, -5.228)
H11: at (-1.019, -3.757, 4.090)
H12: at (-0.636, 2.930, -1.725)
C13: at (0.582, -1.385, 0.556)
C14: at (-0.297, -0.315, 0.770)
H15: at (-1.096, 1.599, 0.163)
H16: at (-1.798, 0.463, 2.087)
C17: at (-0.077, -3.610, 3.566)
H18: at (0.691, -3.410, 4.314)
C19: at (-1.050, -1.416, 2.796)
C20: at (-1.110, -0.353, 1.905)
C21: at (0.639, -2.443, 1.449)
H22: at (0.186, -4.541, 3.065)
H23: at (1.323, -3.259, 1.263)
H24: at (1.001, 0.289, -1.652)
H25: at (0.843, 2.699, -5.525)
C26: at (-0.395, 0.826, -0.137)

Bonds of each atom but hydrogen, with their lengths:
N2: C4 1.276, C8 1.446
C3: C4 1.449, H24 1.082, C26 1.343
C4: N2 1.276, C3 1.449, H12 1.097
C6: C17 1.502, C19 1.392, C21 1.397
C8: H1 1.093, N2 1.446, H7 1.094, O10 1.406
O10: C8 1.406, H25 0.961
C13: H9 1.080, C14 1.401, C21 1.386
C14: C13 1.401, C20 1.397, C26 1.461
C17: C6 1.502, H11 1.088, H18 1.091, H22 1.089
C19: H5 1.083, C6 1.392, C20 1.388
C20: C14 1.397, H16 1.083, C19 1.388
C21: C6 1.397, C13 1.386, H23 1.081
C26: C3 1.343, C14 1.461, H15 1.086

Double bonds: N2=C4, C3=C26
Aromatic bonds: C6:C19, C6:C21, C13:C14, C13:C21, C14:C20, C19:C20

SMILES: Cc1ccc(/C=C/C=N/CO)cc1

Atoms in the order of the SMILES: C17, C6, C19, C20, C14, C26, C3, C4, N2, C8, O10, C13, C21

---

C1: at (-1.361, 2.721, 0.823)
C2: at (0.683, -1.175, -1.712)
H3: at (-0.983, 0.393, -0.263)
H4: at (-1.495, 3.659, 1.340)
H5: at (1.659, 0.282, 1.260)
H6: at (-0.761, -2.061, -2.965)
H7: at (1.071, -1.926, 0.242)
H8: at (-1.821, 2.616, -0.151)
C9: at (-0.285, -2.046, -1.996)
C10: at (-0.408, 0.421, 0.665)
H11: at (-0.619, -2.767, -1.263)
C12: at (1.375, -1.086, -0.387)
C13: at (1.081, 0.230, 0.335)
C14: at (-0.881, -0.699, 1.494)
H15: at (2.454, -1.165, -0.529)
H16: at (-0.208, 1.844, 2.342)
H17: at (0.991, -0.458, -2.467)
C18: at (-0.657, 1.730, 1.363)
H19: at (1.385, 1.076, -0.285)
N20: at (-1.225, -1.586, 2.150)

Bonds of each atom but hydrogen, with their lengths:
C1: H4 1.079, H8 1.082, C18 1.330
C2: C9 1.333, C12 1.497, H17 1.086
C9: C2 1.333, H6 1.080, H11 1.081
C10: H3 1.092, C13 1.537, C14 1.472, C18 1.504
C12: C2 1.497, H7 1.093, C13 1.530, H15 1.091
C13: H5 1.092, C10 1.537, C12 1.530, H19 1.092
C14: C10 1.472, N20 1.156
C18: C1 1.330, C10 1.504, H16 1.083
N20: C14 1.156

Double bonds: C1=C18, C2=C9
Triple bond: C14#N20

SMILES: C=CCC[C@@H](C#N)C=C

Atoms in the order of the SMILES: C9, C2, C12, C13, C10, C14, N20, C18, C1

---

H1: at (-0.708, -1.710, 1.661)
H2: at (0.260, -2.098, -2.528)
C3: at (0.477, 1.237, 1.573)
H4: at (-1.008, -0.147, -1.823)
H5: at (-2.251, -1.093, -1.025)
H6: at (0.104, 0.594, 2.360)
C7: at (-1.494, 0.545, 0.151)
H8: at (0.718, -3.350, -1.371)
H9: at (-2.280, 1.207, -0.218)
C10: at (-0.249, -1.628, -0.470)
H11: at (3.063, 3.327, 0.904)
H12: at (-0.972, -3.149, -1.829)
H13: at (-0.288, 2.280, -1.548)
C14: at (1.438, 2.893, -0.434)
H15: at (-1.847, 0.140, 1.100)
H16: at (1.803, 3.540, -1.219)
C17: at (-0.238, 1.342, 0.381)
H18: at (0.095, -3.144, 1.036)
C19: at (1.660, 1.946, 1.763)
C20: at (2.145, 2.775, 0.759)
C21: at (-0.639, -2.374, 0.800)
H22: at (-1.607, -2.862, 0.672)
C23: at (-1.295, -0.586, -0.864)
C24: at (-0.045, -2.611, -1.616)
H25: at (0.696, -1.109, -0.291)
C26: at (0.258, 2.181, -0.618)
H27: at (2.201, 1.850, 2.694)

Bonds of each atom but hydrogen, with their lengths:
C3: H6 1.083, C17 1.394, C19 1.392
C7: H9 1.092, H15 1.091, C17 1.505, C23 1.533
C10: C21 1.524, C23 1.528, C24 1.524, H25 1.093
C14: H16 1.081, C20 1.392, C26 1.390
C17: C3 1.394, C7 1.505, C26 1.396
C19: C3 1.392, C20 1.389, H27 1.081
C20: H11 1.081, C14 1.392, C19 1.389
C21: H1 1.089, C10 1.524, H18 1.090, H22 1.092
C23: H4 1.093, H5 1.094, C7 1.533, C10 1.528
C24: H2 1.090, H8 1.090, C10 1.524, H12 1.093
C26: H13 1.083, C14 1.390, C17 1.396

Aromatic bonds: C3:C17, C3:C19, C14:C20, C14:C26, C17:C26, C19:C20

SMILES: CC(C)CCc1ccccc1

Atoms in the order of the SMILES: C21, C10, C24, C23, C7, C17, C26, C14, C20, C19, C3

---

H1: at (1.690, 1.932, -3.023)
H2: at (0.612, -0.175, -3.519)
H3: at (2.583, 0.056, 1.705)
H4: at (1.692, 1.532, -1.217)
C5: at (0.439, -0.944, -1.476)
C6: at (-2.298, 0.164, 1.086)
H7: at (-1.338, 0.763, -0.764)
H8: at (0.887, -1.898, -1.757)
O9: at (0.541, 0.381, 1.875)
C10: at (1.741, -0.253, 2.317)
C11: at (-1.136, 0.787, 0.303)
N12: at (0.883, -0.640, -0.129)
H13: at (-1.041, 1.830, 0.604)
H14: at (-2.071, 0.163, 2.151)
H15: at (-3.207, 0.744, 0.937)
H16: at (1.871, 0.065, 3.346)
C17: at (-2.555, -1.212, 0.660)
C18: at (1.434, 1.247, -2.227)
N19: at (-2.735, -2.293, 0.292)
C20: at (0.169, 0.101, 0.605)
H21: at (-0.644, -1.100, -1.534)
H22: at (1.642, -1.335, 2.255)
C23: at (0.841, 0.085, -2.492)

Bonds of each atom but hydrogen, with their lengths:
C5: H8 1.091, N12 1.451, H21 1.096, C23 1.501
C6: C11 1.533, H14 1.089, H15 1.089, C17 1.463
O9: C10 1.427, C20 1.353
C10: H3 1.086, O9 1.427, H16 1.085, H22 1.088
C11: C6 1.533, H7 1.086, H13 1.090, C20 1.505
N12: C5 1.451, C20 1.264
C17: C6 1.463, N19 1.156
C18: H1 1.081, H4 1.081, C23 1.331
N19: C17 1.156
C20: O9 1.353, C11 1.505, N12 1.264
C23: H2 1.084, C5 1.501, C18 1.331

Double bonds: N12=C20, C18=C23
Triple bond: C17#N19

SMILES: C=CC/N=C(\CCC#N)OC

Atoms in the order of the SMILES: C18, C23, C5, N12, C20, C11, C6, C17, N19, O9, C10

---

C1: at (-1.032, -1.630, -2.540)
C2: at (0.544, 1.210, 3.464)
C3: at (0.188, -2.182, -2.583)
H4: at (-1.824, -2.104, -3.104)
H5: at (0.329, -3.062, -3.196)
C6: at (-1.105, 1.477, -0.499)
H7: at (1.471, 1.807, 0.257)
N8: at (3.158, -3.596, -1.514)
H9: at (-2.414, 0.963, 1.829)
H10: at (2.429, 1.641, 2.528)
H11: at (-0.796, 2.411, -0.970)
C12: at (1.368, 1.494, 2.379)
C13: at (0.830, 1.590, 1.103)
H14: at (0.962, 1.136, 4.458)
C15: at (2.386, -2.746, -1.651)
C16: at (1.395, -1.685, -1.838)
C17: at (-1.354, 1.114, 1.982)
C18: at (-0.536, 1.402, 0.894)
H19: at (1.111, -1.271, -0.872)
H20: at (-2.201, 1.460, -0.456)
H21: at (1.864, -0.862, -2.382)
C22: at (-0.818, 1.022, 3.264)
C23: at (-1.421, -0.453, -1.761)
N24: at (-0.577, 0.385, -1.304)
H25: at (-2.495, -0.324, -1.587)
H26: at (-1.464, 0.800, 4.103)

Bonds of each atom but hydrogen, with their lengths:
C1: C3 1.340, H4 1.082, C23 1.464
C2: C12 1.392, H14 1.081, C22 1.389
C3: C1 1.340, H5 1.082, C16 1.503
C6: H11 1.091, C18 1.507, H20 1.097, N24 1.456
N8: C15 1.156
C12: C2 1.392, H10 1.081, C13 1.388
C13: H7 1.083, C12 1.388, C18 1.395
C15: N8 1.156, C16 1.464
C16: C3 1.503, C15 1.464, H19 1.089, H21 1.092
C17: H9 1.082, C18 1.391, C22 1.393
C18: C6 1.507, C13 1.395, C17 1.391
C22: C2 1.389, C17 1.393, H26 1.082
C23: C1 1.464, N24 1.274, H25 1.096
N24: C6 1.456, C23 1.274

Double bonds: C1=C3, C23=N24
Triple bond: N8#C15
Aromatic bonds: C2:C12, C2:C22, C12:C13, C13:C18, C17:C18, C17:C22

SMILES: N#CC/C=C\C=N\Cc1ccccc1

Atoms in the order of the SMILES: N8, C15, C16, C3, C1, C23, N24, C6, C18, C13, C12, C2, C22, C17

---

H1: at (-1.434, -0.245, -0.963)
C2: at (1.071, -1.265, -0.887)
H3: at (-0.332, -2.116, 0.403)
C4: at (-0.956, -0.075, 0.002)
H5: at (0.683, -0.905, 1.147)
F6: at (2.044, -2.155, -0.587)
H7: at (-1.721, -0.165, 0.773)
O8: at (0.160, 1.542, 1.325)
H9: at (-1.215, 2.045, -0.149)
H10: at (0.584, 2.400, 1.337)
O11: at (1.065, -0.726, -1.940)
C12: at (0.109, -1.130, 0.249)
H13: at (0.349, 1.463, -0.745)
C14: at (-0.406, 1.335, 0.034)

Bonds of each atom but hydrogen, with their lengths:
C2: F6 1.352, O11 1.183, C12 1.495
C4: H1 1.090, H7 1.090, C12 1.519, C14 1.514
F6: C2 1.352
O8: H10 0.957, C14 1.425
O11: C2 1.183
C12: C2 1.495, H3 1.091, C4 1.519, H5 1.089
C14: C4 1.514, O8 1.425, H9 1.092, H13 1.092

Double bond: C2=O11

SMILES: O=C(F)CCCO

Atoms in the order of the SMILES: O11, C2, F6, C12, C4, C14, O8

---

H1: at (-3.211, -1.415, -1.381)
C2: at (-2.488, -0.619, -1.471)
C3: at (-1.297, -0.660, -0.942)
H4: at (0.813, 1.792, 0.361)
Cl5: at (-3.041, 0.742, -2.394)
N6: at (3.468, 0.174, -0.104)
C7: at (2.479, 0.544, 0.365)
C8: at (1.205, 0.963, 0.949)
H9: at (1.393, 1.328, 1.958)
C10: at (0.193, -0.190, 0.981)
H11: at (0.598, -0.999, 1.590)
H12: at (-0.722, 0.162, 1.452)
C13: at (-0.108, -0.705, -0.399)
H14: at (0.718, -1.120, -0.968)

Bonds of each atom but hydrogen, with their lengths:
C2: H1 1.079, C3 1.304, Cl5 1.735
C3: C2 1.304, C13 1.308
Cl5: C2 1.735
N6: C7 1.155
C7: N6 1.155, C8 1.463
C8: H4 1.089, C7 1.463, H9 1.089, C10 1.534
C10: C8 1.534, H11 1.091, H12 1.088, C13 1.503
C13: C3 1.308, C10 1.503, H14 1.085

Double bonds: C2=C3, C3=C13
Triple bond: N6#C7

SMILES: N#CCCC=C=CCl

Atoms in the order of the SMILES: N6, C7, C8, C10, C13, C3, C2, Cl5